Computed enthalpies of homolysis (gas phase, 298.15 K, from a machine-learned potential, ±0.5 kcal/mol)

**CC(C)CNC(=O)NCC=O**

{"bond": "C-H", "radicals_formed": "CC(C)CNC(=O)N[CH]C=O + [H] (hydrogen atom)", "enthalpy_of_homolysis_kcal_per_mol": 77.9}
{"bond": "C-C", "radicals_formed": "[CH2]NC(=O)NCC(C)C + [CH]=O (formyl radical)", "enthalpy_of_homolysis_kcal_per_mol": 78.3}
{"bond": "C-C", "radicals_formed": "C[CH]C (isopropyl radical) + [CH2]NC(=O)NCC=O", "enthalpy_of_homolysis_kcal_per_mol": 82.2}
{"bond": "C-N", "radicals_formed": "CC(C)CNC([NH])=O + [CH2]C=O", "enthalpy_of_homolysis_kcal_per_mol": 83.8}
{"bond": "C-C", "radicals_formed": "[CH3] (methyl radical) + C[CH]CNC(=O)NCC=O", "enthalpy_of_homolysis_kcal_per_mol": 89.2}
{"bond": "C-H", "radicals_formed": "CC(C)CNC(=O)NC[C]=O + [H] (hydrogen atom)", "enthalpy_of_homolysis_kcal_per_mol": 90.4}
{"bond": "C-N", "radicals_formed": "[CH2]C(C)C + [NH]C(=O)NCC=O", "enthalpy_of_homolysis_kcal_per_mol": 92.0}
{"bond": "C-H", "radicals_formed": "CC(C)[CH]NC(=O)NCC=O + [H] (hydrogen atom)", "enthalpy_of_homolysis_kcal_per_mol": 94.2}
{"bond": "C-N", "radicals_formed": "CC(C)CN[C]=O + [NH]CC=O", "enthalpy_of_homolysis_kcal_per_mol": 94.7}
{"bond": "C-N", "radicals_formed": "CC(C)C[NH] + O=[C]NCC=O", "enthalpy_of_homolysis_kcal_per_mol": 94.7}
{"bond": "C-H", "radicals_formed": "C[C](C)CNC(=O)NCC=O + [H] (hydrogen atom)", "enthalpy_of_homolysis_kcal_per_mol": 97.6}
{"bond": "C-H", "radicals_formed": "[CH2]C(C)CNC(=O)NCC=O + [H] (hydrogen atom)", "enthalpy_of_homolysis_kcal_per_mol": 101.6}
{"bond": "N-H", "radicals_formed": "CC(C)C[N]C(=O)NCC=O + [H] (hydrogen atom)", "enthalpy_of_homolysis_kcal_per_mol": 102.1}
{"bond": "N-H", "radicals_formed": "CC(C)CNC(=O)[N]CC=O + [H] (hydrogen atom)", "enthalpy_of_homolysis_kcal_per_mol": 103.2}

**CC(C)CNC(=O)NCCc1ccccc1**

{"bond": "C-C", "radicals_formed": "[CH2]NC(=O)NCC(C)C + [CH2]c1ccccc1 (benzyl radical)", "enthalpy_of_homolysis_kcal_per_mol": 73.8}
{"bond": "C-C", "radicals_formed": "C[CH]C (isopropyl radical) + [CH2]NC(=O)NCCc1ccccc1", "enthalpy_of_homolysis_kcal_per_mol": 82.6}
{"bond": "C-C", "radicals_formed": "[CH3] (methyl radical) + C[CH]CNC(=O)NCCc1ccccc1", "enthalpy_of_homolysis_kcal_per_mol": 89.8}
{"bond": "C-H", "radicals_formed": "CC(C)CNC(=O)NC[CH]c1ccccc1 + [H] (hydrogen atom)", "enthalpy_of_homolysis_kcal_per_mol": 90.8}
{"bond": "C-N", "radicals_formed": "[CH2]C(C)C + [NH]C(=O)NCCc1ccccc1", "enthalpy_of_homolysis_kcal_per_mol": 91.9}
{"bond": "C-N", "radicals_formed": "CC(C)CNC([NH])=O + [CH2]Cc1ccccc1", "enthalpy_of_homolysis_kcal_per_mol": 92.7}
{"bond": "C-H", "radicals_formed": "CC(C)CNC(=O)N[CH]Cc1ccccc1 + [H] (hydrogen atom)", "enthalpy_of_homolysis_kcal_per_mol": 94.8}
{"bond": "C-N", "radicals_formed": "CC(C)C[NH] + O=[C]NCCc1ccccc1", "enthalpy_of_homolysis_kcal_per_mol": 94.9}
{"bond": "C-N", "radicals_formed": "CC(C)CN[C]=O + [NH]CCc1ccccc1", "enthalpy_of_homolysis_kcal_per_mol": 95.7}
{"bond": "C-H", "radicals_formed": "CC(C)[CH]NC(=O)NCCc1ccccc1 + [H] (hydrogen atom)", "enthalpy_of_homolysis_kcal_per_mol": 95.9}
{"bond": "C-H", "radicals_formed": "C[C](C)CNC(=O)NCCc1ccccc1 + [H] (hydrogen atom)", "enthalpy_of_homolysis_kcal_per_mol": 96.7}
{"bond": "C-H", "radicals_formed": "[CH2]C(C)CNC(=O)NCCc1ccccc1 + [H] (hydrogen atom)", "enthalpy_of_homolysis_kcal_per_mol": 102.0}
{"bond": "N-H", "radicals_formed": "CC(C)C[N]C(=O)NCCc1ccccc1 + [H] (hydrogen atom)", "enthalpy_of_homolysis_kcal_per_mol": 102.1}
{"bond": "N-H", "radicals_formed": "CC(C)CNC(=O)[N]CCc1ccccc1 + [H] (hydrogen atom)", "enthalpy_of_homolysis_kcal_per_mol": 103.0}
{"bond": "C-C", "radicals_formed": "[CH2]CNC(=O)NCC(C)C + [c]1ccccc1 (phenyl radical)", "enthalpy_of_homolysis_kcal_per_mol": 105.7}
{"bond": "C-H", "radicals_formed": "CC(C)CNC(=O)NCCc1[c]cccc1 + [H] (hydrogen atom)", "enthalpy_of_homolysis_kcal_per_mol": 112.4}
{"bond": "C-H", "radicals_formed": "CC(C)CNC(=O)NCCc1c[c]ccc1 + [H] (hydrogen atom)", "enthalpy_of_homolysis_kcal_per_mol": 112.4}
{"bond": "C-H", "radicals_formed": "CC(C)CNC(=O)NCCc1cc[c]cc1 + [H] (hydrogen atom)", "enthalpy_of_homolysis_kcal_per_mol": 112.9}

**CC(C)CNC(=O)NCCl**

{"bond": "C-Cl", "radicals_formed": "[CH2]NC(=O)NCC(C)C + [Cl] (chlorine atom)", "enthalpy_of_homolysis_kcal_per_mol": 80.2}
{"bond": "C-C", "radicals_formed": "C[CH]C (isopropyl radical) + [CH2]NC(=O)NCCl", "enthalpy_of_homolysis_kcal_per_mol": 83.4}
{"bond": "C-C", "radicals_formed": "[CH3] (methyl radical) + C[CH]CNC(=O)NCCl", "enthalpy_of_homolysis_kcal_per_mol": 89.4}
{"bond": "C-N", "radicals_formed": "CC(C)CNC([NH])=O + [CH2]Cl", "enthalpy_of_homolysis_kcal_per_mol": 90.3}
{"bond": "C-N", "radicals_formed": "[CH2]C(C)C + [NH]C(=O)NCCl", "enthalpy_of_homolysis_kcal_per_mol": 93.4}
{"bond": "C-N", "radicals_formed": "CC(C)CN[C]=O + [NH]CCl", "enthalpy_of_homolysis_kcal_per_mol": 94.6}
{"bond": "C-H", "radicals_formed": "CC(C)[CH]NC(=O)NCCl + [H] (hydrogen atom)", "enthalpy_of_homolysis_kcal_per_mol": 95.2}
{"bond": "C-H", "radicals_formed": "CC(C)CNC(=O)N[CH]Cl + [H] (hydrogen atom)", "enthalpy_of_homolysis_kcal_per_mol": 95.8}
{"bond": "C-N", "radicals_formed": "CC(C)C[NH] + O=[C]NCCl", "enthalpy_of_homolysis_kcal_per_mol": 96.6}
{"bond": "C-H", "radicals_formed": "C[C](C)CNC(=O)NCCl + [H] (hydrogen atom)", "enthalpy_of_homolysis_kcal_per_mol": 97.6}
{"bond": "C-H", "radicals_formed": "[CH2]C(C)CNC(=O)NCCl + [H] (hydrogen atom)", "enthalpy_of_homolysis_kcal_per_mol": 101.8}
{"bond": "N-H", "radicals_formed": "CC(C)C[N]C(=O)NCCl + [H] (hydrogen atom)", "enthalpy_of_homolysis_kcal_per_mol": 103.7}
{"bond": "N-H", "radicals_formed": "CC(C)CNC(=O)[N]CCl + [H] (hydrogen atom)", "enthalpy_of_homolysis_kcal_per_mol": 104.9}

**CC(C)CNC(=O)NCN(C)C**

{"bond": "C-N", "radicals_formed": "[CH2]NC(=O)NCC(C)C + C[N]C", "enthalpy_of_homolysis_kcal_per_mol": 78.7}
{"bond": "C-C", "radicals_formed": "C[CH]C (isopropyl radical) + [CH2]NC(=O)NCN(C)C", "enthalpy_of_homolysis_kcal_per_mol": 82.6}
{"bond": "C-N", "radicals_formed": "C[N]CNC(=O)NCC(C)C + [CH3] (methyl radical)", "enthalpy_of_homolysis_kcal_per_mol": 83.4}
{"bond": "C-N", "radicals_formed": "CC(C)CNC([NH])=O + [CH2]N(C)C", "enthalpy_of_homolysis_kcal_per_mol": 86.9}
{"bond": "C-C", "radicals_formed": "[CH3] (methyl radical) + C[CH]CNC(=O)NCN(C)C", "enthalpy_of_homolysis_kcal_per_mol": 89.4}
{"bond": "C-H", "radicals_formed": "CC(C)CNC(=O)N[CH]N(C)C + [H] (hydrogen atom)", "enthalpy_of_homolysis_kcal_per_mol": 93.1}
{"bond": "C-N", "radicals_formed": "[CH2]C(C)C + CN(C)CNC([NH])=O", "enthalpy_of_homolysis_kcal_per_mol": 93.4}
{"bond": "C-H", "radicals_formed": "[CH2]N(C)CNC(=O)NCC(C)C + [H] (hydrogen atom)", "enthalpy_of_homolysis_kcal_per_mol": 93.8}
{"bond": "C-H", "radicals_formed": "CC(C)[CH]NC(=O)NCN(C)C + [H] (hydrogen atom)", "enthalpy_of_homolysis_kcal_per_mol": 94.7}
{"bond": "C-N", "radicals_formed": "CC(C)C[NH] + CN(C)CN[C]=O", "enthalpy_of_homolysis_kcal_per_mol": 95.6}
{"bond": "C-N", "radicals_formed": "CC(C)CN[C]=O + CN(C)C[NH]", "enthalpy_of_homolysis_kcal_per_mol": 96.5}
{"bond": "C-H", "radicals_formed": "C[C](C)CNC(=O)NCN(C)C + [H] (hydrogen atom)", "enthalpy_of_homolysis_kcal_per_mol": 97.6}
{"bond": "C-H", "radicals_formed": "[CH2]C(C)CNC(=O)NCN(C)C + [H] (hydrogen atom)", "enthalpy_of_homolysis_kcal_per_mol": 101.6}
{"bond": "N-H", "radicals_formed": "CC(C)C[N]C(=O)NCN(C)C + [H] (hydrogen atom)", "enthalpy_of_homolysis_kcal_per_mol": 104.4}
{"bond": "N-H", "radicals_formed": "CC(C)CNC(=O)[N]CN(C)C + [H] (hydrogen atom)", "enthalpy_of_homolysis_kcal_per_mol": 104.9}

**CC(C)CNC(=O)NCS**

{"bond": "C-S", "radicals_formed": "[CH2]NC(=O)NCC(C)C + [SH] (sulfanyl radical)", "enthalpy_of_homolysis_kcal_per_mol": 70.1}
{"bond": "C-C", "radicals_formed": "C[CH]C (isopropyl radical) + [CH2]NC(=O)NCS", "enthalpy_of_homolysis_kcal_per_mol": 82.2}
{"bond": "C-N", "radicals_formed": "CC(C)CNC([NH])=O + [CH2]S", "enthalpy_of_homolysis_kcal_per_mol": 85.2}
{"bond": "S-H", "radicals_formed": "CC(C)CNC(=O)NC[S] + [H] (hydrogen atom)", "enthalpy_of_homolysis_kcal_per_mol": 88.2}
{"bond": "C-C", "radicals_formed": "[CH3] (methyl radical) + C[CH]CNC(=O)NCS", "enthalpy_of_homolysis_kcal_per_mol": 89.0}
{"bond": "C-N", "radicals_formed": "[CH2]C(C)C + [NH]C(=O)NCS", "enthalpy_of_homolysis_kcal_per_mol": 92.0}
{"bond": "C-H", "radicals_formed": "CC(C)CNC(=O)N[CH]S + [H] (hydrogen atom)", "enthalpy_of_homolysis_kcal_per_mol": 92.3}
{"bond": "C-N", "radicals_formed": "CC(C)CN[C]=O + [NH]CS", "enthalpy_of_homolysis_kcal_per_mol": 94.2}
{"bond": "C-N", "radicals_formed": "CC(C)C[NH] + O=[C]NCS", "enthalpy_of_homolysis_kcal_per_mol": 95.6}
{"bond": "C-H", "radicals_formed": "CC(C)[CH]NC(=O)NCS + [H] (hydrogen atom)", "enthalpy_of_homolysis_kcal_per_mol": 96.6}
{"bond": "C-H", "radicals_formed": "C[C](C)CNC(=O)NCS + [H] (hydrogen atom)", "enthalpy_of_homolysis_kcal_per_mol": 97.4}
{"bond": "N-H", "radicals_formed": "CC(C)CNC(=O)[N]CS + [H] (hydrogen atom)", "enthalpy_of_homolysis_kcal_per_mol": 101.0}
{"bond": "C-H", "radicals_formed": "[CH2]C(C)CNC(=O)NCS + [H] (hydrogen atom)", "enthalpy_of_homolysis_kcal_per_mol": 101.4}
{"bond": "N-H", "radicals_formed": "CC(C)C[N]C(=O)NCS + [H] (hydrogen atom)", "enthalpy_of_homolysis_kcal_per_mol": 102.6}

**CC(C)CNC(=O)NCS(C)(=O)=O**

{"bond": "C-S", "radicals_formed": "[CH2]NC(=O)NCC(C)C + C[S](=O)=O", "enthalpy_of_homolysis_kcal_per_mol": 67.9}
{"bond": "C-S", "radicals_formed": "CC(C)CNC(=O)NC[S](=O)=O + [CH3] (methyl radical)", "enthalpy_of_homolysis_kcal_per_mol": 71.5}
{"bond": "C-C", "radicals_formed": "C[CH]C (isopropyl radical) + [CH2]NC(=O)NCS(C)(=O)=O", "enthalpy_of_homolysis_kcal_per_mol": 83.1}
{"bond": "C-C", "radicals_formed": "[CH3] (methyl radical) + C[CH]CNC(=O)NCS(C)(=O)=O", "enthalpy_of_homolysis_kcal_per_mol": 89.0}
{"bond": "C-H", "radicals_formed": "CC(C)CNC(=O)N[CH]S(C)(=O)=O + [H] (hydrogen atom)", "enthalpy_of_homolysis_kcal_per_mol": 93.0}
{"bond": "C-N", "radicals_formed": "[CH2]C(C)C + CS(=O)(=O)CNC([NH])=O", "enthalpy_of_homolysis_kcal_per_mol": 93.5}
{"bond": "C-H", "radicals_formed": "CC(C)[CH]NC(=O)NCS(C)(=O)=O + [H] (hydrogen atom)", "enthalpy_of_homolysis_kcal_per_mol": 94.7}
{"bond": "C-N", "radicals_formed": "CC(C)CNC([NH])=O + [CH2]S(C)(=O)=O", "enthalpy_of_homolysis_kcal_per_mol": 94.9}
{"bond": "C-N", "radicals_formed": "CC(C)CN[C]=O + CS(=O)(=O)C[NH]", "enthalpy_of_homolysis_kcal_per_mol": 96.4}
{"bond": "C-N", "radicals_formed": "CC(C)C[NH] + CS(=O)(=O)CN[C]=O", "enthalpy_of_homolysis_kcal_per_mol": 97.1}
{"bond": "C-H", "radicals_formed": "C[C](C)CNC(=O)NCS(C)(=O)=O + [H] (hydrogen atom)", "enthalpy_of_homolysis_kcal_per_mol": 97.2}
{"bond": "C-H", "radicals_formed": "[CH2]C(C)CNC(=O)NCS(C)(=O)=O + [H] (hydrogen atom)", "enthalpy_of_homolysis_kcal_per_mol": 101.6}
{"bond": "N-H", "radicals_formed": "CC(C)C[N]C(=O)NCS(C)(=O)=O + [H] (hydrogen atom)", "enthalpy_of_homolysis_kcal_per_mol": 103.8}
{"bond": "C-H", "radicals_formed": "[CH2]S(=O)(=O)CNC(=O)NCC(C)C + [H] (hydrogen atom)", "enthalpy_of_homolysis_kcal_per_mol": 104.1}
{"bond": "N-H", "radicals_formed": "CC(C)CNC(=O)[N]CS(C)(=O)=O + [H] (hydrogen atom)", "enthalpy_of_homolysis_kcal_per_mol": 105.0}

**CC(C)CNC(=O)NCc1ccccc1**

{"bond": "C-N", "radicals_formed": "CC(C)CNC([NH])=O + [CH2]c1ccccc1 (benzyl radical)", "enthalpy_of_homolysis_kcal_per_mol": 78.4}
{"bond": "C-C", "radicals_formed": "C[CH]C (isopropyl radical) + [CH2]NC(=O)NCc1ccccc1", "enthalpy_of_homolysis_kcal_per_mol": 83.3}
{"bond": "C-H", "radicals_formed": "CC(C)CNC(=O)N[CH]c1ccccc1 + [H] (hydrogen atom)", "enthalpy_of_homolysis_kcal_per_mol": 84.9}
{"bond": "C-C", "radicals_formed": "[CH3] (methyl radical) + C[CH]CNC(=O)NCc1ccccc1", "enthalpy_of_homolysis_kcal_per_mol": 89.5}
{"bond": "C-N", "radicals_formed": "[CH2]C(C)C + [NH]C(=O)NCc1ccccc1", "enthalpy_of_homolysis_kcal_per_mol": 91.8}
{"bond": "C-N", "radicals_formed": "CC(C)C[NH] + O=[C]NCc1ccccc1", "enthalpy_of_homolysis_kcal_per_mol": 94.7}
{"bond": "C-N", "radicals_formed": "CC(C)CN[C]=O + [NH]Cc1ccccc1", "enthalpy_of_homolysis_kcal_per_mol": 94.8}
{"bond": "C-H", "radicals_formed": "CC(C)[CH]NC(=O)NCc1ccccc1 + [H] (hydrogen atom)", "enthalpy_of_homolysis_kcal_per_mol": 94.8}
{"bond": "C-C", "radicals_formed": "[CH2]NC(=O)NCC(C)C + [c]1ccccc1 (phenyl radical)", "enthalpy_of_homolysis_kcal_per_mol": 97.3}
{"bond": "C-H", "radicals_formed": "C[C](C)CNC(=O)NCc1ccccc1 + [H] (hydrogen atom)", "enthalpy_of_homolysis_kcal_per_mol": 97.6}
{"bond": "C-H", "radicals_formed": "[CH2]C(C)CNC(=O)NCc1ccccc1 + [H] (hydrogen atom)", "enthalpy_of_homolysis_kcal_per_mol": 101.5}
{"bond": "N-H", "radicals_formed": "CC(C)CNC(=O)[N]Cc1ccccc1 + [H] (hydrogen atom)", "enthalpy_of_homolysis_kcal_per_mol": 101.8}
{"bond": "N-H", "radicals_formed": "CC(C)C[N]C(=O)NCc1ccccc1 + [H] (hydrogen atom)", "enthalpy_of_homolysis_kcal_per_mol": 102.8}
{"bond": "C-H", "radicals_formed": "CC(C)CNC(=O)NCc1c[c]ccc1 + [H] (hydrogen atom)", "enthalpy_of_homolysis_kcal_per_mol": 112.7}
{"bond": "C-H", "radicals_formed": "CC(C)CNC(=O)NCc1cc[c]cc1 + [H] (hydrogen atom)", "enthalpy_of_homolysis_kcal_per_mol": 113.0}
{"bond": "C-H", "radicals_formed": "CC(C)CNC(=O)NCc1[c]cccc1 + [H] (hydrogen atom)", "enthalpy_of_homolysis_kcal_per_mol": 113.5}

**CCCNC(=O)NC**

{"bond": "C-C", "radicals_formed": "[CH2]C (ethyl radical) + [CH2]NC(=O)NC", "enthalpy_of_homolysis_kcal_per_mol": 82.7}
{"bond": "C-N", "radicals_formed": "CCCNC([NH])=O + [CH3] (methyl radical)", "enthalpy_of_homolysis_kcal_per_mol": 88.8}
{"bond": "C-C", "radicals_formed": "[CH3] (methyl radical) + [CH2]CNC(=O)NC", "enthalpy_of_homolysis_kcal_per_mol": 90.3}
{"bond": "C-N", "radicals_formed": "[CH2]CC + CNC([NH])=O", "enthalpy_of_homolysis_kcal_per_mol": 90.3}
{"bond": "C-H", "radicals_formed": "CC[CH]NC(=O)NC + [H] (hydrogen atom)", "enthalpy_of_homolysis_kcal_per_mol": 93.3}
{"bond": "C-N", "radicals_formed": "CCCN[C]=O + C[NH]", "enthalpy_of_homolysis_kcal_per_mol": 93.3}
{"bond": "C-N", "radicals_formed": "CCC[NH] + CN[C]=O", "enthalpy_of_homolysis_kcal_per_mol": 93.5}
{"bond": "C-H", "radicals_formed": "[CH2]NC(=O)NCCC + [H] (hydrogen atom)", "enthalpy_of_homolysis_kcal_per_mol": 93.6}
{"bond": "C-H", "radicals_formed": "C[CH]CNC(=O)NC + [H] (hydrogen atom)", "enthalpy_of_homolysis_kcal_per_mol": 99.1}
{"bond": "N-H", "radicals_formed": "CCCNC(=O)[N]C + [H] (hydrogen atom)", "enthalpy_of_homolysis_kcal_per_mol": 100.7}
{"bond": "C-H", "radicals_formed": "[CH2]CCNC(=O)NC + [H] (hydrogen atom)", "enthalpy_of_homolysis_kcal_per_mol": 101.4}
{"bond": "N-H", "radicals_formed": "CCC[N]C(=O)NC + [H] (hydrogen atom)", "enthalpy_of_homolysis_kcal_per_mol": 101.5}